Calculated conformers (gas phase, atoms numbered as in the SMILES, hydrogens last, from a machine-learned potential, ±0.1 kcal/mol):

OCC[C@@H]1CC[C@@H](CCO)CC1

{"conformer": "1", "shape": "H13-O1-C2-C3 -178°; O1-C2-C3-C4 -174°; C2-C3-C4-C5 -63°; C6-C7-C8-C9 -176°; C7-C8-C9-O10 59°; C3 on C4 equatorial; C8 on C7 equatorial", "delta_e_kcal_per_mol": 0.00}
{"conformer": "2", "shape": "H13-O1-C2-C3 65°; O1-C2-C3-C4 -61°; C2-C3-C4-C5 -60°; C6-C7-C8-C9 -60°; C7-C8-C9-O10 -60°; C3 on C4 equatorial; C8 on C7 equatorial", "delta_e_kcal_per_mol": 0.13}
{"conformer": "3", "shape": "H13-O1-C2-C3 179°; O1-C2-C3-C4 76°; C2-C3-C4-C5 65°; C6-C7-C8-C9 -175°; C7-C8-C9-O10 58°; C3 on C4 equatorial; C8 on C7 equatorial", "delta_e_kcal_per_mol": 1.73}
{"conformer": "4", "shape": "H13-O1-C2-C3 -60°; O1-C2-C3-C4 -173°; C2-C3-C4-C5 -63°; C6-C7-C8-C9 62°; C7-C8-C9-O10 74°; C3 on C4 equatorial; C8 on C7 equatorial", "delta_e_kcal_per_mol": 2.05}
{"conformer": "5", "shape": "H13-O1-C2-C3 63°; O1-C2-C3-C4 75°; C2-C3-C4-C5 -64°; C6-C7-C8-C9 61°; C7-C8-C9-O10 70°; C3 on C4 equatorial; C8 on C7 equatorial", "delta_e_kcal_per_mol": 2.69}

OC#CCC1CCC1

{"conformer": "1", "shape": "C3-C4-C5-C6 -53°", "delta_e_kcal_per_mol": 0.00}
{"conformer": "2", "shape": "C3-C4-C5-C6 173°", "delta_e_kcal_per_mol": 0.21}
{"conformer": "3", "shape": "C3-C4-C5-C6 -172°", "delta_e_kcal_per_mol": 0.21}
{"conformer": "4", "shape": "C3-C4-C5-C6 -71°", "delta_e_kcal_per_mol": 0.85}

CCN1C[C@H](SC)CC1=O

{"conformer": "1", "shape": "C1-C2-N3-C4 73°; C4-C5-S6-C7 175°", "delta_e_kcal_per_mol": 0.00}
{"conformer": "2", "shape": "C1-C2-N3-C4 72°; C4-C5-S6-C7 65°", "delta_e_kcal_per_mol": 0.05}
{"conformer": "3", "shape": "C1-C2-N3-C4 79°; C4-C5-S6-C7 -60°", "delta_e_kcal_per_mol": 0.08}
{"conformer": "4", "shape": "C1-C2-N3-C4 -72°; C4-C5-S6-C7 -60°", "delta_e_kcal_per_mol": 0.11}
{"conformer": "5", "shape": "C1-C2-N3-C4 81°; C4-C5-S6-C7 72°", "delta_e_kcal_per_mol": 0.46}

C=C[C@H](N/C=C\CF)NC(C)=O

{"conformer": "1", "shape": "C1-C2-C3-N4 138°; C2-C3-N4-C5 171°; C3-N4-C5-C6 158°; C5-C6-C7-F8 -54°; C2-C3-N9-C10 -141°", "delta_e_kcal_per_mol": 0.00}
{"conformer": "2", "shape": "C1-C2-C3-N4 -14°; C2-C3-N4-C5 -73°; C3-N4-C5-C6 -139°; C5-C6-C7-F8 -80°; C2-C3-N9-C10 -172°", "delta_e_kcal_per_mol": 0.47}
{"conformer": "3", "shape": "C1-C2-C3-N4 135°; C2-C3-N4-C5 -58°; C3-N4-C5-C6 -156°; C5-C6-C7-F8 55°; C2-C3-N9-C10 -116°", "delta_e_kcal_per_mol": 1.41}
{"conformer": "4", "shape": "C1-C2-C3-N4 -127°; C2-C3-N4-C5 168°; C3-N4-C5-C6 -164°; C5-C6-C7-F8 55°; C2-C3-N9-C10 -96°", "delta_e_kcal_per_mol": 1.67}
{"conformer": "5", "shape": "C1-C2-C3-N4 -131°; C2-C3-N4-C5 168°; C3-N4-C5-C6 -150°; C5-C6-C7-F8 -62°; C2-C3-N9-C10 -92°", "delta_e_kcal_per_mol": 2.44}

F[C@H](C#C[C@H]1COCC[C@H]2CCN[C@H]21)Oc1cscn1

{"conformer": "1", "shape": "F1-C2-O15-C16 -76°; C2-O15-C16-C17 163°", "delta_e_kcal_per_mol": 0.00}
{"conformer": "2", "shape": "F1-C2-O15-C16 -75°; C2-O15-C16-C17 161°", "delta_e_kcal_per_mol": 0.01}
{"conformer": "3", "shape": "F1-C2-O15-C16 -76°; C2-O15-C16-C17 160°", "delta_e_kcal_per_mol": 0.02}
{"conformer": "4", "shape": "F1-C2-O15-C16 -75°; C2-O15-C16-C17 166°", "delta_e_kcal_per_mol": 0.35}
{"conformer": "5", "shape": "F1-C2-O15-C16 -167°; C2-O15-C16-C17 -176°", "delta_e_kcal_per_mol": 0.79}

F[C@H](C#C[C@H]1COCC[C@H]2CCN[C@@H]21)Oc1cscn1

{"conformer": "1", "shape": "F1-C2-O15-C16 -75°; C2-O15-C16-C17 164°", "delta_e_kcal_per_mol": 0.00}
{"conformer": "2", "shape": "F1-C2-O15-C16 -74°; C2-O15-C16-C17 154°", "delta_e_kcal_per_mol": 0.23}
{"conformer": "3", "shape": "F1-C2-O15-C16 -173°; C2-O15-C16-C17 -163°", "delta_e_kcal_per_mol": 0.69}
{"conformer": "4", "shape": "F1-C2-O15-C16 -74°; C2-O15-C16-C17 161°", "delta_e_kcal_per_mol": 1.39}
{"conformer": "5", "shape": "F1-C2-O15-C16 -171°; C2-O15-C16-C17 -162°", "delta_e_kcal_per_mol": 1.64}